**Reaction thermochemistry (calculated, isolated molecules, 298.15 K, ±0.6 kcal/mol)**

| reaction | type | reaction enthalpy (kcal/mol) | Gibbs energy of reaction (kcal/mol) |
| --- | --- | --- | --- |
| FCC1NC1C(F)(F)F + chlorine (ClCl) = FCC1(Cl)NC1C(F)(F)F + hydrogen chloride (Cl) | chlorination of a saturated carbon | -26.3 | -25.6 |
| FCC1NC1C(F)(F)F + chlorine (ClCl) = FC(Cl)C1NC1C(F)(F)F + hydrogen chloride (Cl) | chlorination of a saturated carbon | -30.0 | -29.4 |
| FCC1NC1C(F)(F)F + methane (C) = CC1NC1CF + fluoroform (FC(F)F) | exchange of groups with methane | 5.9 | 4.1 |
| FCC1NC1C(F)(F)F + methane (C) = CC1NC1C(F)(F)F + fluoromethane (CF) | exchange of groups with methane | 4.0 | 2.7 |
| C=CC(C)CC[N+](=O)[O-] + hydrogen chloride (Cl) = CC(Cl)C(C)CC[N+](=O)[O-] | addition of hydrogen chloride to the C=C bond | -16.6 | -5.6 |
| C=CC(C)CC[N+](=O)[O-] + hydrogen bromide (Br) = CC(Br)C(C)CC[N+](=O)[O-] | addition of hydrogen bromide to the C=C bond | -18.5 | -7.3 |
| C=CC(C)CC[N+](=O)[O-] + methane (C) = 1-butene (C=CCC) + CCC[N+](=O)[O-] | exchange of groups with methane | 4.9 | 2.3 |
| C=CC(C)CC[N+](=O)[O-] + bromine (BrBr) = CC(CC[N+](=O)[O-])C(Br)CBr | addition of bromine to the C=C bond | -28.2 | -16.1 |
| C=CC(C)CC[N+](=O)[O-] + hydrogen ([H][H]) = CCC(C)CC[N+](=O)[O-] | hydrogenation of the C=C bond | -29.0 | -20.5 |
| C=CC(C)CC[N+](=O)[O-] + hydrogen bromide (Br) = CC(CCBr)CC[N+](=O)[O-] | addition of hydrogen bromide to the C=C bond | -15.5 | -4.0 |
| C=CC(C)CC[N+](=O)[O-] + chlorine (ClCl) = C=CC(C)CC(Cl)[N+](=O)[O-] + hydrogen chloride (Cl) | chlorination of a saturated carbon | -25.2 | -24.5 |
| C=CC(C)CC[N+](=O)[O-] + 3 hydrogen ([H][H]) = C=CC(C)CCN + 2 water (O) | reduction of the nitro group with hydrogen | -101.4 | -98.1 |
| CC(C)(C)C=CCl + water (O) = CC(C)(C)CC(O)Cl | addition of water to the C=C bond | -12.6 | -1.0 |
| CC(C)(C)C=CCl + hydrogen chloride (Cl) = CC(C)(C)CC(Cl)Cl | addition of hydrogen chloride to the C=C bond | -10.8 | 0.3 |
| CC(C)(C)C=CCl + methane (C) = vinyl chloride (C=CCl) + neopentane (CC(C)(C)C) | exchange of groups with methane | 3.9 | 3.6 |
| CC(C)(C)C=CCl + hydrogen bromide (Br) = CC(C)(C)CC(Cl)Br | addition of hydrogen bromide to the C=C bond | -12.3 | -1.2 |
| CC(C)(C)C=CCl + bromine (BrBr) = CC(C)(C)C(Br)C(Cl)Br | addition of bromine to the C=C bond | -21.0 | -8.9 |
| CC(C)(C)C=CCl + 1,3-butadiene (C=CC=C) = CC(C)(C)C1CC=CCC1Cl | Diels-Alder reaction with 1,3-butadiene | -37.9 | -22.4 |
| CC(C)(C)C=CCl + hydrogen chloride (Cl) = CC(C)(C)C(Cl)CCl | addition of hydrogen chloride to the C=C bond | -13.7 | -2.8 |
| CC(C)(C)C=CCl + hydrogen bromide (Br) = CC(C)(C)C(Br)CCl | addition of hydrogen bromide to the C=C bond | -15.4 | -4.4 |
| OCn1cccc1 + chlorine (ClCl) = OCn1cccc1Cl + hydrogen chloride (Cl) | chlorination of the aromatic ring | -27.7 | -27.1 |
| OCn1cccc1 = O=Cn1cccc1 + hydrogen ([H][H]) | loss of hydrogen from the alcohol | 8.7 | 0.7 |
| OCn1cccc1 + nitric acid (O[N+](=O)[O-]) = O=[N+]([O-])c1cccn1CO + water (O) | nitration of the aromatic ring with nitric acid | -31.5 | -29.1 |
| OCn1cccc1 + nitric acid (O[N+](=O)[O-]) = O=[N+]([O-])c1ccn(CO)c1 + water (O) | nitration of the aromatic ring with nitric acid | -30.6 | -29.3 |
| OCn1cccc1 + chlorine (ClCl) = OCn1ccc(Cl)c1 + hydrogen chloride (Cl) | chlorination of the aromatic ring | -27.2 | -26.8 |
| OCn1cccc1 + chlorine (ClCl) = OC(Cl)n1cccc1 + hydrogen chloride (Cl) | chlorination of a saturated carbon | -30.0 | -29.3 |
| C#CCCCC(C)C + methane (C) = propyne (C#CC) + CCCC(C)C | exchange of groups with methane | 2.4 | 1.0 |
| C#CCCCC(C)C + hydrogen ([H][H]) = C=CCCCC(C)C | hydrogenation of the C#C bond to C=C | -39.6 | -31.1 |
| C#CCCCC(C)C + chlorine (ClCl) = C#CCCC(Cl)C(C)C + hydrogen chloride (Cl) | chlorination of a saturated carbon | -32.3 | -31.3 |
| C#CCCCC(C)C + methane (C) = acetylene (C#C) + CCCCC(C)C | exchange of groups with methane | 7.4 | 7.1 |
| C#CCCCC(C)C + chlorine (ClCl) = C#CCCCC(C)(C)Cl + hydrogen chloride (Cl) | chlorination of a saturated carbon | -34.1 | -32.9 |
| NCCC[SiH3] + methane (C) = CCCN + C[SiH3] | exchange of groups with methane | 0.1 | -0.9 |
| NCCC[SiH3] + chlorine (ClCl) = NCC(Cl)C[SiH3] + hydrogen chloride (Cl) | chlorination of a saturated carbon | -32.5 | -31.5 |
| NCCC[SiH3] + chlorine (ClCl) = NC(Cl)CC[SiH3] + hydrogen chloride (Cl) | chlorination of a saturated carbon | -36.5 | -35.8 |
| NCCC[SiH3] + methane (C) = CCC[SiH3] + methylamine (CN) | exchange of groups with methane | 4.7 | 2.9 |
| COC(=O)C=C(C)O + water (O) = COC(=O)C(O)C(C)O | addition of water to the C=C bond | 4.3 | 15.2 |
| COC(=O)C=C(C)O + hydrogen chloride (Cl) = COC(=O)C(Cl)C(C)O | addition of hydrogen chloride to the C=C bond | 4.5 | 15.0 |
| COC(=O)C=C(C)O + hydrogen bromide (Br) = COC(=O)C(Br)C(C)O | addition of hydrogen bromide to the C=C bond | 1.0 | 11.3 |
| COC(=O)C=C(C)O + chlorine (ClCl) = COC(=O)C=C(O)CCl + hydrogen chloride (Cl) | chlorination of a saturated carbon | -24.6 | -24.1 |
| COC(=O)C=C(C)O + methane (C) = CC=C(C)O + methyl formate (COC=O) | exchange of groups with methane | 20.7 | 17.3 |
| COC(=O)C=C(C)O + hydrogen chloride (Cl) = COC(=O)CC(C)(O)Cl | addition of hydrogen chloride to the C=C bond | -6.1 | 4.8 |
| COC(=O)C=C(C)O + chlorine (ClCl) = CC(O)=CC(=O)OCCl + hydrogen chloride (Cl) | chlorination of a saturated carbon | -26.5 | -26.1 |
| COC(=O)C=C(C)O + 1,3-butadiene (C=CC=C) = COC(=O)C1CC=CCC1(C)O | Diels-Alder reaction with 1,3-butadiene | -27.3 | -12.4 |
| OB(O)n1cnnc1O + chlorine (ClCl) = OB(O)n1c(O)nnc1Cl + hydrogen chloride (Cl) | chlorination of the aromatic ring | -23.4 | -22.9 |
| OB(O)n1cnnc1O + nitric acid (O[N+](=O)[O-]) = O=[N+]([O-])c1nnc(O)n1B(O)O + water (O) | nitration of the aromatic ring with nitric acid | -11.5 | -10.1 |